# Enthalpies of isomers, calculated (gas phase, 298.15 K)

## C6H11NS (±0.8 kJ/mol)

isomer	relative enthalpy (kJ/mol)
C[C@]12NC[C@H]1CCS2	0.0
C[C@]12NC[C@@H]1CCS2	114.0

## C8H9NO (±0.8 kJ/mol)

isomer	relative enthalpy (kJ/mol)
CC(=O)C/C=C/C=C\C#N	0.0
CC(=O)C/C=C\C=C/C#N	7.3
CC(=O)C/C=C\C=C\C#N	7.9
CC(=O)C/C=C/C=C/C#N	2.9

## C5H9FSi (±1.4 kJ/mol)

isomer	relative enthalpy (kJ/mol)
C#CC[SiH2]CCF	97.9
C#CCC[C@H](F)[SiH3]	149.7
CC#CC[C@H](F)[SiH3]	136.9
FCC=C=CC[SiH3]	130.9
F/C=C(/[SiH3])C1CC1	107.8
FC[C@H]1[C@@H]2[C@H]([SiH3])[C@H]12	195.4
F[C@H]1CCC=C1[SiH3]	0.0
F/C(=C\[SiH3])C1CC1	89.6

## C8H5N5O3 (±3 kJ/mol)

isomer	relative enthalpy (kJ/mol)
NC(=O)c1cnnc2c([N+](=O)[O-])nccc12	232.1
NC(=O)c1nnnc2cccc([N+](=O)[O-])c12	272.4
O=C(OC(=O)n1cnnn1)c1cccnc1	21.1
C=CNC(=O)c1onc(N(O)C#N)c1C#N	331.3
O=C(O)c1ncn(C(=O)c2ccnnc2)n1	0.0

## C13H20N2O2S2 (±3 kJ/mol)

isomer	relative enthalpy (kJ/mol)
CN(C)c1ccccc1S(=O)(=O)N[C@H]1CCCSC1	20.8
O=S(=O)(Nc1ccsc1)[C@H]1CCC[C@H]2CCCN[C@@H]21	0.0
NS(=O)(=O)C[C@H]1CN(CCCc2ccccc2)CS1	7.6

## C5H7FS (±0.7 kJ/mol)

isomer	relative enthalpy (kJ/mol)
CS/C=C/C=C\F	2.4
CS/C=C/C=C/F	4.8
CS/C=C\C=C\F	2.8
CS/C=C\C=C/F	0.0

## C9H11ClF2 (±0.9 kJ/mol)

isomer	relative enthalpy (kJ/mol)
C#C[C@H]1CCC[C@H](C(F)F)[C@H]1Cl	2.6
C#C[C@H]1CCC[C@@H](C(F)F)[C@@H]1Cl	3.4
C#C[C@H]1CCC[C@@H](C(F)F)[C@H]1Cl	3.7
C#C[C@H]1CCC[C@H](C(F)F)[C@@H]1Cl	0.0

## C10H11NO3 (±1 kJ/mol)

isomer	relative enthalpy (kJ/mol)
O=C(CCc1ccccc1)O/N=C\O	0.0
O=C(CCc1ccccc1)O/N=C/O	14.9